## Vibrations (computed, gas phase, harmonic)

### CCO[C@@]1(Cl)CCOC[C@H]2CCS[C@H]2N1, C10H18ClNO2S

Vibrational wavenumbers, cm⁻¹: 46, 68, 83, 92, 107, 145, 178, 184, 210, 218, 251, 260, 296, 339, 352, 360, 392, 437, 462, 478, 494, 536, 575, 606, 658, 706, 746, 817, 830, 839, 841, 846, 896, 920, 949, 978, 1005, 1018, 1045, 1055, 1070, 1094, 1106, 1142, 1148, 1163, 1175, 1181, 1191, 1209, 1227, 1262, 1292, 1299, 1310, 1318, 1320, 1338, 1367, 1376, 1381, 1396, 1405, 1408, 1423, 1436, 1474, 1486, 1491, 1494, 1496, 1503, 1509, 1512, 1534, 3024, 3028, 3034, 3035, 3043, 3053, 3067, 3074, 3080, 3081, 3094, 3100, 3116, 3128, 3133, 3139, 3142, 3557
Zero-point energy: 740.4 kJ/mol
Entropy at 298.15 K (vibrations below 60 cm^-1 counted as 60): 516.8 J/(mol K)
Rotational constants (GHz): 0.630, 0.368, 0.310

### CSCN(C)/C=C\[S@@](C)=O, C6H13NOS2

Vibrational wavenumbers, cm⁻¹: 40, 59, 75, 96, 160, 166, 202, 227, 236, 245, 259, 281, 329, 352, 406, 443, 534, 653, 675, 701, 713, 741, 760, 877, 901, 950, 959, 985, 986, 1019, 1080, 1091, 1150, 1181, 1245, 1297, 1318, 1330, 1369, 1403, 1435, 1457, 1466, 1475, 1476, 1479, 1492, 1497, 1522, 1651, 3029, 3036, 3043, 3051, 3108, 3114, 3130, 3139, 3146, 3149, 3150, 3161, 3191
Zero-point energy: 495.8 kJ/mol
Entropy at 298.15 K (vibrations below 60 cm^-1 counted as 60): 470.5 J/(mol K)
Rotational constants (GHz): 1.924, 0.539, 0.499

### c1nncn1CO[C@@H]1CNCC[C@@H]2SCNCC[C@H]2C1, C13H23N5OS

Vibrational wavenumbers, cm⁻¹: 24, 46, 64, 77, 80, 97, 106, 150, 179, 200, 225, 238, 261, 281, 300, 308, 325, 352, 371, 414, 425, 445, 469, 475, 520, 537, 579, 604, 616, 639, 677, 688, 727, 750, 753, 777, 828, 836, 845, 856, 864, 890, 913, 929, 953, 956, 1006, 1008, 1014, 1029, 1044, 1059, 1073, 1084, 1089, 1113, 1131, 1143, 1155, 1176, 1182, 1193, 1197, 1204, 1218, 1227, 1253, 1259, 1274, 1279, 1293, 1303, 1323, 1334, 1345, 1350, 1354, 1373, 1376, 1385, 1389, 1400, 1403, 1404, 1411, 1413, 1434, 1445, 1468, 1478, 1484, 1489, 1492, 1494, 1500, 1503, 1506, 1507, 1513, 1562, 2980, 3000, 3008, 3016, 3024, 3031, 3040, 3043, 3045, 3054, 3057, 3075, 3076, 3081, 3084, 3093, 3110, 3110, 3111, 3262, 3270, 3568, 3573
Zero-point energy: 983.9 kJ/mol
Entropy at 298.15 K (vibrations below 60 cm^-1 counted as 60): 574.0 J/(mol K)
Rotational constants (GHz): 0.434, 0.274, 0.194

### CC(C)Nc1ccnc(Sc2cc(C=O)nnn2)c1, C12H13N5OS

Vibrational wavenumbers, cm⁻¹: 10, 22, 46, 69, 76, 100, 112, 140, 150, 208, 222, 226, 229, 242, 281, 289, 309, 376, 406, 409, 436, 444, 448, 463, 476, 500, 537, 614, 630, 680, 731, 745, 758, 786, 832, 857, 865, 905, 922, 928, 940, 966, 986, 996, 999, 1015, 1020, 1022, 1102, 1112, 1146, 1162, 1185, 1192, 1213, 1265, 1307, 1324, 1336, 1342, 1371, 1381, 1393, 1409, 1426, 1435, 1491, 1494, 1496, 1511, 1518, 1533, 1541, 1599, 1610, 1642, 1766, 3001, 3034, 3037, 3047, 3111, 3118, 3126, 3137, 3176, 3194, 3216, 3246, 3616
Zero-point energy: 638.7 kJ/mol
Entropy at 298.15 K (vibrations below 60 cm^-1 counted as 60): 574.4 J/(mol K)
Rotational constants (GHz): 0.653, 0.162, 0.151

### Brc1ccc(-c2ccccc2)cc1, C12H9Br

Vibrational wavenumbers, cm⁻¹: 52, 68, 90, 168, 214, 234, 319, 398, 410, 415, 423, 502, 549, 624, 641, 654, 710, 724, 766, 772, 844, 847, 859, 934, 968, 985, 990, 1006, 1014, 1024, 1036, 1060, 1100, 1102, 1124, 1173, 1198, 1205, 1286, 1311, 1316, 1331, 1357, 1421, 1482, 1516, 1544, 1606, 1630, 1640, 1654, 3178, 3180, 3187, 3188, 3192, 3199, 3210, 3211, 3213
Zero-point energy: 448.9 kJ/mol
Entropy at 298.15 K (vibrations below 60 cm^-1 counted as 60): 427.1 J/(mol K)
Rotational constants (GHz): 2.874, 0.207, 0.196